Conformers of CCCOCOCCO (computed, isolated molecules, atoms numbered as in the SMILES, hydrogens last, from a machine-learned potential, ±0.4 kJ/mol)

conformer: shape, energy above the lowest (kJ/mol)
1: C1-C2-C3-O4 64°; C2-C3-O4-C5 -177°; C3-O4-C5-O6 67°; O4-C5-O6-C7 63°; C5-O6-C7-C8 -176°, 0.0
2: C1-C2-C3-O4 -65°; C2-C3-O4-C5 -180°; C3-O4-C5-O6 -77°; O4-C5-O6-C7 -87°; C5-O6-C7-C8 71°, 5.8
3: C1-C2-C3-O4 -178°; C2-C3-O4-C5 -176°; C3-O4-C5-O6 178°; O4-C5-O6-C7 -81°; C5-O6-C7-C8 91°; hydrogen bond O9-H···O4 1.86 Å, 6.2
4: C1-C2-C3-O4 -64°; C2-C3-O4-C5 175°; C3-O4-C5-O6 -179°; O4-C5-O6-C7 84°; C5-O6-C7-C8 -59°; hydrogen bond O9-H···O4 2.12 Å, 8.2
5: C1-C2-C3-O4 62°; C2-C3-O4-C5 87°; C3-O4-C5-O6 72°; O4-C5-O6-C7 65°; C5-O6-C7-C8 -101°, 9.6